Conformers of CS(=O)(=O)/C=C/C=C/C=C\[C@@H]1CO1 (computed, isolated molecules, atoms numbered as in the SMILES, hydrogens last, from a machine-learned potential, ±0.4 kJ/mol)

conformer  shape                                                                         energy above the lowest (kJ/mol)
1          C1-S2-C5-C6 -113°; C5-C6-C7-C8 178°; C7-C8-C9-C10 178°; C9-C10-C11-C12 -149°  0.00
2          C1-S2-C5-C6 112°; C5-C6-C7-C8 -179°; C7-C8-C9-C10 -179°; C9-C10-C11-C12 71°   3.18
3          C1-S2-C5-C6 112°; C5-C6-C7-C8 -180°; C7-C8-C9-C10 180°; C9-C10-C11-C12 75°    3.18
4          C1-S2-C5-C6 -113°; C5-C6-C7-C8 180°; C7-C8-C9-C10 180°; C9-C10-C11-C12 79°    3.56
5          C1-S2-C5-C6 -112°; C5-C6-C7-C8 179°; C7-C8-C9-C10 178°; C9-C10-C11-C12 83°    3.61